Molecules relaxed and distorted, computed positions (Å). Atoms in the order of the SMILES, hydrogens last

N#CC(=O)/C=C\[C@H](O)C#N:

0.648 eV higher:
atom	x (Å)	y (Å)	z (Å)
N1	-0.377	-1.052	-4.157
C2	-0.527	-0.691	-3.011
C3	-0.498	-0.243	-1.565
O4	-1.640	-0.352	-1.076
C5	0.700	0.222	-0.936
C6	0.905	0.376	0.369
C7	-0.141	0.016	1.351
O8	-1.202	0.994	1.373
C9	0.498	-0.037	2.648
N10	0.972	-0.100	3.750
H11	1.512	0.403	-1.676
H12	1.847	0.725	0.669
H13	-0.574	-0.969	1.200
H14	-1.739	0.751	0.608

Relaxed:
atom	x (Å)	y (Å)	z (Å)
N1	-0.321	-0.985	-4.095
C2	-0.427	-0.686	-2.983
C3	-0.528	-0.291	-1.566
O4	-1.597	-0.377	-0.998
C5	0.725	0.186	-0.967
C6	0.903	0.323	0.355
C7	-0.154	0.020	1.400
O8	-1.170	0.994	1.434
C9	0.473	-0.023	2.731
N10	1.013	-0.075	3.750
H11	1.533	0.408	-1.650
H12	1.860	0.678	0.711
H13	-0.574	-0.971	1.204
H14	-1.735	0.799	0.676

Nc1ccc(/C(O)=C\C(=O)CC2CC2)cc1:

11.209 eV higher:
atom	x (Å)	y (Å)	z (Å)
N1	-0.639	5.412	0.409
C2	-1.064	4.049	0.271
C3	-0.451	3.041	-0.588
C4	-0.579	1.684	-0.573
C5	-1.687	1.384	0.194
C6	-1.992	-0.147	0.303
O7	-3.442	-0.450	0.494
C8	-1.132	-1.355	0.169
C9	0.210	-1.424	-0.070
O10	1.033	-0.467	0.269
C11	0.753	-2.692	0.066
C12	2.318	-2.740	-0.051
C13	2.966	-3.984	-0.835
C14	3.019	-2.891	-1.375
C15	-2.156	1.901	1.153
C16	-1.940	3.405	1.117
H17	0.141	5.358	-0.120
H18	-0.746	5.880	1.138
H19	0.213	3.572	-1.499
H20	-0.326	1.191	-1.427
H21	-3.770	0.459	0.378
H22	-1.773	-2.338	0.260
H23	0.273	-3.438	-0.726
H24	0.552	-3.286	0.987
H25	2.884	-2.251	0.636
H26	3.886	-4.541	-0.421
H27	2.344	-4.988	-0.798
H28	2.257	-2.896	-2.311
H29	3.656	-2.203	-1.484
H30	-2.776	1.568	1.889
H31	-2.233	4.094	2.142

Relaxed:
atom	x (Å)	y (Å)	z (Å)
N1	-0.694	5.251	0.356
C2	-0.969	3.888	0.368
C3	-0.448	3.053	-0.625
C4	-0.754	1.704	-0.645
C5	-1.604	1.151	0.316
C6	-1.996	-0.266	0.281
O7	-3.328	-0.496	0.455
C8	-1.217	-1.355	0.115
C9	0.252	-1.397	0.108
O10	0.981	-0.423	0.171
C11	0.827	-2.804	0.050
C12	2.317	-2.835	-0.105
C13	2.965	-4.071	-0.658
C14	2.904	-2.812	-1.483
C15	-2.136	1.991	1.297
C16	-1.819	3.342	1.331
H17	0.166	5.503	-0.101
H18	-0.792	5.710	1.246
H19	0.203	3.468	-1.382
H20	-0.331	1.069	-1.408
H21	-3.788	0.345	0.383
H22	-1.731	-2.307	0.071
H23	0.347	-3.340	-0.774
H24	0.512	-3.321	0.962
H25	2.866	-2.292	0.651
H26	3.922	-4.369	-0.259
H27	2.319	-4.888	-0.942
H28	2.215	-2.792	-2.316
H29	3.818	-2.261	-1.637
H30	-2.780	1.582	2.064
H31	-2.228	3.974	2.108

O=[N+]([O-])c1ccc(C/C(=N\O)[C@H]2CO2)cc1:

0.539 eV higher:
atom	x (Å)	y (Å)	z (Å)
O1	3.595	-1.703	-2.791
N2	2.479	-2.202	-2.670
O3	2.037	-3.148	-3.279
C4	1.627	-1.628	-1.569
C5	2.090	-0.593	-0.807
C6	1.318	-0.072	0.212
C7	0.024	-0.604	0.430
C8	-0.852	-0.023	1.518
C9	-0.908	1.482	1.524
N10	-0.160	2.235	2.280
O11	0.740	1.532	2.983
C12	-1.919	2.208	0.714
C13	-2.381	1.618	-0.608
O14	-3.206	1.613	0.604
C15	-0.417	-1.653	-0.411
C16	0.350	-2.196	-1.392
H17	3.101	-0.238	-0.998
H18	1.704	0.750	0.806
H19	-0.498	-0.333	2.462
H20	-1.875	-0.419	1.352
H21	1.183	2.172	3.465
H22	-1.893	3.236	0.826
H23	-2.777	2.365	-1.347
H24	-2.006	0.719	-0.928
H25	-1.426	-2.028	-0.226
H26	0.040	-2.969	-2.020

Relaxed:
atom	x (Å)	y (Å)	z (Å)
O1	3.571	-1.700	-2.818
N2	2.474	-2.209	-2.644
O3	2.032	-3.150	-3.288
C4	1.624	-1.649	-1.587
C5	2.112	-0.607	-0.815
C6	1.303	-0.081	0.183
C7	0.020	-0.589	0.401
C8	-0.860	-0.030	1.496
C9	-0.902	1.470	1.516
N10	-0.156	2.229	2.227
O11	0.776	1.496	2.975
C12	-1.890	2.198	0.687
C13	-2.386	1.650	-0.578
O14	-3.189	1.602	0.602
C15	-0.439	-1.638	-0.395
C16	0.359	-2.180	-1.395
H17	3.105	-0.227	-0.998
H18	1.670	0.725	0.802
H19	-0.496	-0.374	2.464
H20	-1.879	-0.392	1.366
H21	1.206	2.183	3.491
H22	-1.888	3.271	0.827
H23	-2.733	2.334	-1.341
H24	-2.022	0.691	-0.925
H25	-1.432	-2.035	-0.234
H26	0.018	-2.991	-2.018